# Computed bond strengths (isolated molecules, 298.15 K, ±0.5 kcal/mol)

## CC1CCC(O)C1

bond: radicals formed | bond dissociation enthalpy (kcal/mol)
C-C: methyl radical ([CH3]) + OC1C[CH]CC1 | 86.5
C-O: CC1C[CH]CC1 + hydroxyl radical ([OH]) | 92.9
C-H: CC1CC[C](O)C1 + hydrogen atom ([H]) | 93.6
C-H: C[C]1CCC(O)C1 + hydrogen atom ([H]) | 94.8
C-H: CC1[CH]CC(O)C1 + hydrogen atom ([H]) | 97.0
C-H: CC1C[CH]C(O)C1 + hydrogen atom ([H]) | 97.0
C-H: CC1[CH]C(O)CC1 + hydrogen atom ([H]) | 97.6
C-H: [CH2]C1CCC(O)C1 + hydrogen atom ([H]) | 101.3
O-H: CC1CCC([O])C1 + hydrogen atom ([H]) | 104.4

## CC1CCC([N+](=O)[O-])C1

C-N: CC1C[CH]CC1 + O=[N+][O-] | 60.8
C-C: methyl radical ([CH3]) + O=[N+]([O-])C1C[CH]CC1 | 87.6
C-H: CC1CC[C]([N+](=O)[O-])C1 + hydrogen atom ([H]) | 91.7
C-H: C[C]1CCC([N+](=O)[O-])C1 + hydrogen atom ([H]) | 95.2
C-H: CC1C[CH]C([N+](=O)[O-])C1 + hydrogen atom ([H]) | 97.0
C-H: CC1[CH]C([N+](=O)[O-])CC1 + hydrogen atom ([H]) | 97.4
C-H: CC1[CH]CC([N+](=O)[O-])C1 + hydrogen atom ([H]) | 97.9
C-H: [CH2]C1CCC([N+](=O)[O-])C1 + hydrogen atom ([H]) | 101.7

## CCC1CCC(C(C)=O)C1

C-C: CCC1C[CH]CC1 + acetyl radical (C[C]=O) | 80.4
C-C: CCC1CCC([C]=O)C1 + methyl radical ([CH3]) | 84.4
C-C: ethyl radical ([CH2]C) + CC(=O)C1C[CH]CC1 | 86.1
C-H: CCC1CC[C](C(C)=O)C1 + hydrogen atom ([H]) | 86.6
C-C: methyl radical ([CH3]) + [CH2]C1CCC(C(C)=O)C1 | 89.4
C-H: CC[C]1CCC(C(C)=O)C1 + hydrogen atom ([H]) | 95.5
C-H: CCC1C[CH]C(C(C)=O)C1 + hydrogen atom ([H]) | 96.1
C-H: [CH2]C(=O)C1CCC(CC)C1 + hydrogen atom ([H]) | 96.4
C-H: CCC1[CH]C(C(C)=O)CC1 + hydrogen atom ([H]) | 97.3
C-H: CCC1[CH]CC(C(C)=O)C1 + hydrogen atom ([H]) | 97.6
C-H: C[CH]C1CCC(C(C)=O)C1 + hydrogen atom ([H]) | 98.9
C-H: [CH2]CC1CCC(C(C)=O)C1 + hydrogen atom ([H]) | 101.3

## CCC1CCC(C(F)(F)F)C1

C-C: ethyl radical ([CH2]C) + FC(F)(F)C1C[CH]CC1 | 86.2
C-C: methyl radical ([CH3]) + [CH2]C1CCC(C(F)(F)F)C1 | 89.5
C-H: CC[C]1CCC(C(F)(F)F)C1 + hydrogen atom ([H]) | 96.0
C-H: CCC1[CH]CC(C(F)(F)F)C1 + hydrogen atom ([H]) | 97.3
C-H: CCC1C[CH]C(C(F)(F)F)C1 + hydrogen atom ([H]) | 97.5
C-H: CCC1CC[C](C(F)(F)F)C1 + hydrogen atom ([H]) | 97.6
C-H: CCC1[CH]C(C(F)(F)F)CC1 + hydrogen atom ([H]) | 97.8
C-H: C[CH]C1CCC(C(F)(F)F)C1 + hydrogen atom ([H]) | 98.8
C-C: CCC1C[CH]CC1 + F[C](F)F | 99.0
C-H: [CH2]CC1CCC(C(F)(F)F)C1 + hydrogen atom ([H]) | 101.6
C-F: CCC1CCC([C](F)F)C1 + fluorine atom ([F]) | 128.1

## CCC1CCC(C(N)=O)C1

C-C: CCC1C[CH]CC1 + N[C]=O | 84.0
C-C: ethyl radical ([CH2]C) + NC(=O)C1C[CH]CC1 | 86.2
C-H: CCC1CC[C](C(N)=O)C1 + hydrogen atom ([H]) | 89.2
C-C: methyl radical ([CH3]) + [CH2]C1CCC(C(N)=O)C1 | 89.8
C-H: CC[C]1CCC(C(N)=O)C1 + hydrogen atom ([H]) | 95.5
C-H: CCC1C[CH]C(C(N)=O)C1 + hydrogen atom ([H]) | 96.9
C-H: CCC1[CH]C(C(N)=O)CC1 + hydrogen atom ([H]) | 97.2
C-H: CCC1[CH]CC(C(N)=O)C1 + hydrogen atom ([H]) | 97.4
C-N: CCC1CCC([C]=O)C1 + amino radical ([NH2]) | 98.3
C-H: C[CH]C1CCC(C(N)=O)C1 + hydrogen atom ([H]) | 98.7
C-H: [CH2]CC1CCC(C(N)=O)C1 + hydrogen atom ([H]) | 101.2
N-H: CCC1CCC(C([NH])=O)C1 + hydrogen atom ([H]) | 111.8

## CCC1CCC(C)C1

C-C: ethyl radical ([CH2]C) + CC1C[CH]CC1 | 85.1
C-C: CCC1C[CH]CC1 + methyl radical ([CH3]) | 86.1
C-C: methyl radical ([CH3]) + [CH2]C1CCC(C)C1 | 89.3
C-H: CCC1CC[C](C)C1 + hydrogen atom ([H]) | 94.5
C-H: CC[C]1CCC(C)C1 + hydrogen atom ([H]) | 95.0
C-H: CCC1[CH]CC(C)C1 + hydrogen atom ([H]) | 96.3
C-H: CCC1C[CH]C(C)C1 + hydrogen atom ([H]) | 96.4
C-H: CCC1[CH]C(C)CC1 + hydrogen atom ([H]) | 96.7
C-H: C[CH]C1CCC(C)C1 + hydrogen atom ([H]) | 98.6
C-H: [CH2]CC1CCC(C)C1 + hydrogen atom ([H]) | 101.2
C-H: [CH2]C1CCC(CC)C1 + hydrogen atom ([H]) | 101.3